Conformers, computed (gas phase, atoms numbered as in the SMILES, hydrogens last, ±0.1 kcal/mol):

N#Cc1ccc2ccc(C(=O)O)cc2n1:

conformer	shape	ΔE (kcal/mol)
1	C8-C9-C10-O11 -1°; C9-C10-O12-H20 180°	0.00
2	C8-C9-C10-O11 -180°; C9-C10-O12-H20 -180°	0.59
3	C8-C9-C10-O11 17°; C9-C10-O12-H20 7°	5.94
4	C8-C9-C10-O11 156°; C9-C10-O12-H20 -8°	7.48

N#Cc1ccc2ccc(C=O)cc2n1:

conformer	shape	ΔE (kcal/mol)
1	C8-C9-C10-O11 0°	0.00
2	C8-C9-C10-O11 180°	1.52

N#Cc1ccc2ccc(CN)nc2c1:

conformer	shape	ΔE (kcal/mol)
1	C8-C9-C10-N11 -178°; C9-C10-N11-H21 -56°	0.00
2	C8-C9-C10-N11 -39°; C9-C10-N11-H21 -74°	0.05
3	C8-C9-C10-N11 -62°; C9-C10-N11-H21 -172°	2.68